# Conformers of O=C(O)[C@@]1(/C=N/O)CC[C@](Br)(/N=N/c2nn[nH]n2)CS1 (computed, isolated molecules, atoms numbered as in the SMILES, hydrogens last, ±0.4 kJ/mol)

conformer	shape	ΔE (kJ/mol)
1	O1-C2-O3-H21 0°; O1-C2-C4-C5 -4°; C2-C4-C5-N6 126°; C5-N6-O7-H23 178°; C9-C10-N12-N13 -136°; C2 on C4 equatorial; C5 on C4 axial; Br11 on C10 axial; N12 on C10 equatorial	0.00
2	O1-C2-O3-H21 1°; O1-C2-C4-C5 -2°; C2-C4-C5-N6 126°; C5-N6-O7-H23 178°; C9-C10-N12-N13 10°; C2 on C4 equatorial; C5 on C4 axial; Br11 on C10 axial; N12 on C10 equatorial	0.31
3	O1-C2-O3-H21 0°; O1-C2-C4-C5 -5°; C2-C4-C5-N6 128°; C5-N6-O7-H23 179°; C9-C10-N12-N13 112°; C2 on C4 equatorial; C5 on C4 axial; Br11 on C10 axial; N12 on C10 equatorial	2.46
4	O1-C2-O3-H21 2°; O1-C2-C4-C5 8°; C2-C4-C5-N6 126°; C5-N6-O7-H23 180°; C9-C10-N12-N13 16°	5.79